# Reaction energies, calculated (isolated molecules, 298.15 K, ±0.03 eV)

{"reaction": "FC(F)(F)C1CC(Cl)SN1 + hydrogen chloride (Cl) ⇌ FC(F)(F)C1CCSN1 + chlorine (ClCl)", "heat_of_reaction_ev": 1.285}
{"reaction": "FC(F)(F)C1NSCC1Cl + hydrogen chloride (Cl) ⇌ FC(F)(F)C1CCSN1 + chlorine (ClCl)", "heat_of_reaction_ev": 1.182}
{"reaction": "CC1CCSN1 + fluoroform (FC(F)F) ⇌ FC(F)(F)C1CCSN1 + methane (C)", "heat_of_reaction_ev": -0.236}
{"reaction": "FC(F)(F)C1(Cl)CNC1 + hydrogen chloride (Cl) ⇌ FC(F)(F)C1CNC1 + chlorine (ClCl)", "heat_of_reaction_ev": 1.140}
{"reaction": "FC(F)(F)C1CNC1Cl + hydrogen chloride (Cl) ⇌ FC(F)(F)C1CNC1 + chlorine (ClCl)", "heat_of_reaction_ev": 1.409}
{"reaction": "CC1CNC1 + fluoroform (FC(F)F) ⇌ FC(F)(F)C1CNC1 + methane (C)", "heat_of_reaction_ev": -0.395}
{"reaction": "FC(F)(F)C1CNCC1CNc1ccnc(Cl)c1 + hydrogen chloride (Cl) ⇌ FC(F)(F)C1CNCC1CNc1ccncc1 + chlorine (ClCl)", "heat_of_reaction_ev": 1.283}
{"reaction": "CC1CNCC1C(F)(F)F + CNc1ccncc1 ⇌ FC(F)(F)C1CNCC1CNc1ccncc1 + methane (C)", "heat_of_reaction_ev": -0.292}
{"reaction": "CC1CNCC1CNc1ccncc1 + fluoroform (FC(F)F) ⇌ FC(F)(F)C1CNCC1CNc1ccncc1 + methane (C)", "heat_of_reaction_ev": -0.508}
{"reaction": "FC(F)(F)C1CNCC1CNc1ccncc1Cl + hydrogen chloride (Cl) ⇌ FC(F)(F)C1CNCC1CNc1ccncc1 + chlorine (ClCl)", "heat_of_reaction_ev": 1.237}
{"reaction": "O=S1COCC1C(F)(F)F + water (O) ⇌ FC(F)(F)C1COCS1 + hydrogen peroxide (OO)", "heat_of_reaction_ev": 2.069}
{"reaction": "FC(F)(F)C1(Cl)COCS1 + hydrogen chloride (Cl) ⇌ FC(F)(F)C1COCS1 + chlorine (ClCl)", "heat_of_reaction_ev": 1.044}
{"reaction": "CC1COCS1 + fluoroform (FC(F)F) ⇌ FC(F)(F)C1COCS1 + methane (C)", "heat_of_reaction_ev": -0.247}
{"reaction": "FC(F)(F)C1SCOC1Cl + hydrogen chloride (Cl) ⇌ FC(F)(F)C1COCS1 + chlorine (ClCl)", "heat_of_reaction_ev": 1.353}
{"reaction": "FC(F)(F)C1NCC(Cl)N1 + hydrogen chloride (Cl) ⇌ FC(F)(F)C1NCCN1 + chlorine (ClCl)", "heat_of_reaction_ev": 1.441}
{"reaction": "CC1NCCN1 + fluoroform (FC(F)F) ⇌ FC(F)(F)C1NCCN1 + methane (C)", "heat_of_reaction_ev": -0.258}
{"reaction": "FC(F)(F)C1(Cl)NCCN1 + hydrogen chloride (Cl) ⇌ FC(F)(F)C1NCCN1 + chlorine (ClCl)", "heat_of_reaction_ev": 1.423}
{"reaction": "ethylcyclobutane (CCC1CCC1) + fluoroform (FC(F)F) ⇌ FC(F)(F)CC1CCC1 + methane (C)", "heat_of_reaction_ev": -0.446}
{"reaction": "FC(F)(F)CC1(Cl)CCC1 + hydrogen chloride (Cl) ⇌ FC(F)(F)CC1CCC1 + chlorine (ClCl)", "heat_of_reaction_ev": 1.267}
{"reaction": "FC(F)(F)CC1CCC1Cl + hydrogen chloride (Cl) ⇌ FC(F)(F)CC1CCC1 + chlorine (ClCl)", "heat_of_reaction_ev": 1.393}
{"reaction": "CC(F)(F)F + methylcyclobutane (CC1CCC1) ⇌ FC(F)(F)CC1CCC1 + methane (C)", "heat_of_reaction_ev": -0.095}
{"reaction": "FC(F)(F)C(Cl)CSc1nnsn1 + hydrogen chloride (Cl) ⇌ FC(F)(F)CCSc1nnsn1 + chlorine (ClCl)", "heat_of_reaction_ev": 1.048}
{"reaction": "CCCSc1nnsn1 + fluoroform (FC(F)F) ⇌ FC(F)(F)CCSc1nnsn1 + methane (C)", "heat_of_reaction_ev": -0.381}
{"reaction": "FC(F)(F)CC(Cl)Sc1nnsn1 + hydrogen chloride (Cl) ⇌ FC(F)(F)CCSc1nnsn1 + chlorine (ClCl)", "heat_of_reaction_ev": 0.994}
{"reaction": "O=S(CCC(F)(F)F)c1nnsn1 + water (O) ⇌ FC(F)(F)CCSc1nnsn1 + hydrogen peroxide (OO)", "heat_of_reaction_ev": 1.845}